Computed forces (kcal/mol/Å, ±0.2) and positions (Å), distorted molecules. Atoms in the order of the SMILES, hydrogens last

**C[Si](C)(C)CSC(=O)CC(=O)O**

Energy above the relaxed shape: 40.2 kcal/mol

26
forces, positions
C -4.7 -55.0 61.1 -0.911 0.500 -1.479
Si -24.4 2.4 -54.2 0.877 -0.098 -1.499
C -47.3 37.1 -25.6 1.097 -1.374 -2.904
C -14.4 -3.2 -34.0 2.011 1.352 -1.791
C 18.9 -59.7 -3.6 1.305 -0.937 0.052
S -18.5 5.0 39.4 1.117 0.096 1.432
C -45.1 -10.4 -23.4 -0.461 -0.438 2.018
O 39.8 40.2 39.5 -1.169 -1.273 1.394
C 17.4 11.4 -102.6 -0.979 0.338 3.300
C 77.8 -263.4 -143.6 -2.399 0.857 3.222
O -97.1 266.8 150.9 -2.763 1.739 3.734
O 18.1 -13.7 -9.4 -3.253 0.034 2.538
H -15.7 20.0 -39.1 -1.098 0.984 -2.376
H 27.6 31.7 -15.1 -1.654 -0.366 -1.269
H 0.9 1.3 -5.8 -1.060 1.191 -0.639
H 9.4 -0.2 30.7 0.813 -0.988 -3.940
H 52.3 -12.7 -0.9 2.036 -1.790 -3.016
H -15.9 -11.9 11.6 0.456 -2.227 -2.820
H 1.8 13.2 -9.0 3.013 0.911 -1.793
H 18.1 -25.8 29.7 1.720 1.936 -2.741
H 2.5 15.4 18.3 1.918 2.037 -0.984
H -9.0 6.4 -0.2 2.363 -1.270 0.035
H 7.5 27.4 4.1 0.727 -1.907 0.141
H 0.7 -56.5 69.1 -0.867 -0.336 4.032
H 11.7 24.2 7.4 -0.288 1.119 3.467
H -12.3 10.1 4.7 -2.715 -0.672 2.102

Bond to hydrogen, length, relaxed length, force on H away from its neighbour:
C1–H13 1.036 1.092 46.0
C1–H14 1.160 1.091 -44.1
C1–H15 1.098 1.091 -3.7
C3–H16 1.141 1.090 -30.3
C3–H17 1.033 1.092 52.7
C3–H18 1.070 1.090 19.9
C4–H19 1.095 1.092 -3.7
C4–H20 1.152 1.090 -42.1
C4–H21 1.063 1.091 23.6
C5–H22 1.109 1.091 -10.5
C5–H23 1.133 1.091 -27.0
C9–H24 1.001 1.093 88.6
C9–H25 1.056 1.086 26.7
O12–H26 0.989 0.976 -16.0

**O=C(OCS)OCc1ccccc1**

Energy above the relaxed shape: 49.2 kcal/mol

23
forces, positions
O -27.8 36.4 -21.5 -0.692 -1.474 -1.356
C -8.4 28.5 -8.4 -0.860 -0.353 -1.765
O 189.2 -2.9 47.6 -2.352 0.281 -2.384
C -92.9 -18.8 -21.0 -3.101 -0.784 -2.178
S -0.6 -5.2 9.2 -3.811 -0.966 -0.538
O -33.6 -5.2 -8.0 0.055 0.605 -1.837
C 7.5 -2.6 4.7 1.345 0.253 -1.286
C -0.6 -0.4 0.2 1.361 0.398 0.206
C -0.3 0.3 -0.2 1.279 -0.721 1.031
C 0.2 -0.9 -0.4 1.283 -0.574 2.414
C 0.1 0.4 0.0 1.363 0.693 2.979
C -0.2 -0.2 -0.1 1.443 1.815 2.160
C 0.3 1.0 -0.6 1.443 1.666 0.780
H -39.4 -31.8 -2.1 -3.869 -0.350 -2.809
H 8.5 1.1 -0.5 -2.789 -1.750 -2.560
H -1.1 0.1 2.0 -2.859 -1.783 -0.077
H -0.7 0.3 -0.6 2.025 0.955 -1.757
H -0.1 0.3 -0.5 1.591 -0.762 -1.587
H 0.3 -0.5 0.3 1.201 -1.703 0.585
H -0.2 0.2 -0.1 1.222 -1.448 3.048
H 0.0 -0.1 0.0 1.365 0.807 4.054
H 0.0 -0.1 -0.2 1.507 2.801 2.598
H -0.1 0.0 0.2 1.506 2.537 0.140

Bond to hydrogen, length, relaxed length, force on H away from its neighbour:
C4–H14 1.085 1.085 16.4
C4–H15 1.085 1.085 1.6
S5–H16 1.337 1.337 -0.2
C7–H17 1.085 1.085 0.0
C7–H18 1.087 1.087 -0.2
C9–H19 1.081 1.081 0.3
C10–H20 1.081 1.081 -0.2
C11–H21 1.081 1.081 0.0
C12–H22 1.081 1.081 -0.2
C13–H23 1.083 1.083 -0.1